Conformers (calculated, gas phase, atoms numbered as in the SMILES, hydrogens last, ±0.004 eV)

CP(C)c1cc(OC(=O)c2ccnnc2)ccc1F:

{"conformer": "1", "shape": "C1-P2-C4-C5 14°; C5-C6-O7-C8 63°; C6-O7-C8-O9 -1°; O7-C8-C10-C11 -179°", "energy_above_the_lowest_ev": 0.000}
{"conformer": "2", "shape": "C1-P2-C4-C5 13°; C5-C6-O7-C8 68°; C6-O7-C8-O9 0°; O7-C8-C10-C11 2°", "energy_above_the_lowest_ev": 0.010}
{"conformer": "3", "shape": "C1-P2-C4-C5 -130°; C5-C6-O7-C8 -68°; C6-O7-C8-O9 -1°; O7-C8-C10-C11 179°", "energy_above_the_lowest_ev": 0.016}
{"conformer": "4", "shape": "C1-P2-C4-C5 -130°; C5-C6-O7-C8 -127°; C6-O7-C8-O9 0°; O7-C8-C10-C11 178°", "energy_above_the_lowest_ev": 0.016}
{"conformer": "5", "shape": "C1-P2-C4-C5 127°; C5-C6-O7-C8 -105°; C6-O7-C8-O9 0°; O7-C8-C10-C11 -179°", "energy_above_the_lowest_ev": 0.017}

CP(C)c1cc(OC(F)(F)F)ccc1/C=N\O:

{"conformer": "1", "shape": "C1-P2-C4-C5 -107°; C5-C6-O7-C8 -94°; C6-O7-C8-F9 -61°; C13-C14-C15-N16 40°; C15-N16-O17-H28 177°", "energy_above_the_lowest_ev": 0.000}
{"conformer": "2", "shape": "C1-P2-C4-C5 6°; C5-C6-O7-C8 -2°; C6-O7-C8-F9 -179°; C13-C14-C15-N16 -37°; C15-N16-O17-H28 -177°", "energy_above_the_lowest_ev": 0.006}
{"conformer": "3", "shape": "C1-P2-C4-C5 6°; C5-C6-O7-C8 178°; C6-O7-C8-F9 -179°; C13-C14-C15-N16 -38°; C15-N16-O17-H28 -177°", "energy_above_the_lowest_ev": 0.010}

CP(C)c1cc(OC(F)(F)F)ccc1C=O:

{"conformer": "1", "shape": "C1-P2-C4-C5 107°; C5-C6-O7-C8 180°; C6-O7-C8-F9 61°; C13-C14-C15-O16 -175°", "energy_above_the_lowest_ev": 0.000}
{"conformer": "2", "shape": "C1-P2-C4-C5 108°; C5-C6-O7-C8 -1°; C6-O7-C8-F9 -60°; C13-C14-C15-O16 -175°", "energy_above_the_lowest_ev": 0.003}
{"conformer": "3", "shape": "C1-P2-C4-C5 -106°; C5-C6-O7-C8 178°; C6-O7-C8-F9 62°; C13-C14-C15-O16 9°", "energy_above_the_lowest_ev": 0.020}
{"conformer": "4", "shape": "C1-P2-C4-C5 -51°; C5-C6-O7-C8 0°; C6-O7-C8-F9 61°; C13-C14-C15-O16 0°", "energy_above_the_lowest_ev": 0.034}

CP(C)c1cc(P(C)C)nc([Si](C)(C)C)n1:

{"conformer": "1", "shape": "C1-P2-C4-C5 -128°; C5-C6-P7-C8 -131°; N10-C11-Si12-C13 -179°", "energy_above_the_lowest_ev": 0.000}
{"conformer": "2", "shape": "C1-P2-C4-C5 -133°; C5-C6-P7-C8 -140°; N10-C11-Si12-C13 178°", "energy_above_the_lowest_ev": 0.002}
{"conformer": "3", "shape": "C1-P2-C4-C5 -168°; C5-C6-P7-C8 -132°; N10-C11-Si12-C13 -85°", "energy_above_the_lowest_ev": 0.036}
{"conformer": "4", "shape": "C1-P2-C4-C5 -52°; C5-C6-P7-C8 -130°; N10-C11-Si12-C13 149°", "energy_above_the_lowest_ev": 0.140}

CP(C)c1cc(P(C)C)sn1:

{"conformer": "1", "shape": "C1-P2-C4-C5 -177°; C5-C6-P7-C8 -105°", "energy_above_the_lowest_ev": 0.000}
{"conformer": "2", "shape": "C1-P2-C4-C5 153°; C5-C6-P7-C8 -149°", "energy_above_the_lowest_ev": 0.009}
{"conformer": "3", "shape": "C1-P2-C4-C5 130°; C5-C6-P7-C8 128°", "energy_above_the_lowest_ev": 0.010}
{"conformer": "4", "shape": "C1-P2-C4-C5 163°; C5-C6-P7-C8 80°", "energy_above_the_lowest_ev": 0.012}
{"conformer": "5", "shape": "C1-P2-C4-C5 129°; C5-C6-P7-C8 19°", "energy_above_the_lowest_ev": 0.026}

CP(C)c1cc(S)c(C#N)o1:

{"conformer": "1", "shape": "C1-P2-C4-C5 -130°; C5-C6-S7-H19 179°", "energy_above_the_lowest_ev": 0.000}
{"conformer": "2", "shape": "C1-P2-C4-C5 -129°; C5-C6-S7-H19 17°", "energy_above_the_lowest_ev": 0.053}